## Computed electron affinities of radicals (gas phase, 298.15 K, machine-learned potential, ±1.9 kJ/mol)

{"radical": "C=CCCC[CH]C#N", "anion": "C=CCCC[CH-]C#N", "electron_affinity_kj_per_mol": 143.2}
{"radical": "[CH2]C(=O)OCCCC=C", "anion": "C=CCCCOC([CH2-])=O", "electron_affinity_kj_per_mol": 174.6}
{"radical": "C=CCCCCC[O]", "anion": "C=CCCCCC[O-]", "electron_affinity_kj_per_mol": 180.4}
{"radical": "C=CCCCC[O]", "anion": "C=CCCCC[O-]", "electron_affinity_kj_per_mol": 181.7}